Computed bonds broken and formed (isolated molecules, 298.15 K, bond dissociation enthalpies in kJ/mol, ±2 kJ/mol)

CC(=O)CCC(C)Br + hydrogen sulfide, S → CC(Br)CS + acetone, CC(C)=O; broken C-C in CC(=O)CCC(C)Br 349, S-H in hydrogen sulfide, S 380; formed C-S in CC(Br)CS 304, C-H in acetone, CC(C)=O 403; ΔH 729 - 707 = 22 kJ/mol

CC(Br)CCC1CO1 + chlorine, ClCl → chloromethyloxirane, ClCC1CO1 + CC(Br)CCl; broken C-C in CC(Br)CCC1CO1 359, Cl-Cl in chlorine, ClCl 242; formed C-Cl in chloromethyloxirane, ClCC1CO1 341, C-Cl in CC(Br)CCl 345; ΔH 601 - 686 = -85 kJ/mol

CC(Br)CCCCl + water, O → CC(Br)CC(O)CCl + hydrogen, [H][H]; broken C-H in CC(Br)CCCCl 413, O-H in water, O 496; formed C-O in CC(Br)CC(O)CCl 401, H-H in hydrogen, [H][H] 435; ΔH 909 - 836 = 73 kJ/mol

CCC(Br)C(=O)OC + ammonia, N → COC(=O)C(Br)CCN + hydrogen, [H][H]; broken C-H in CCC(Br)C(=O)OC 425, N-H in ammonia, N 449; formed C-N in COC(=O)C(Br)CCN 361, H-H in hydrogen, [H][H] 435; ΔH 874 - 796 = 78 kJ/mol

CCC(Br)C(C)=O + bromine, BrBr → CC(=O)C(Br)CBr + bromomethane, CBr; broken C-C in CCC(Br)C(C)=O 369, Br-Br in bromine, BrBr 192; formed C-Br in CC(=O)C(Br)CBr 287, C-Br in bromomethane, CBr 294; ΔH 561 - 581 = -20 kJ/mol

CCC(Br)C(F)(F)F + hydrogen peroxide, OO → CCC(O)Br + OC(F)(F)F; broken C-C in CCC(Br)C(F)(F)F 400, O-O in hydrogen peroxide, OO 210; formed C-O in CCC(O)Br 406, C-O in OC(F)(F)F 480; ΔH 610 - 886 = -276 kJ/mol